Calculated geometry of O=C(O)C/C=C/C=C\C=C\Br, C8H9BrO2 (gas phase, Å, at the energy minimum)

20
O=C(O)C/C=C/C=C\C=C\Br
O 3.2162 2.2106 -0.2387
C 3.3246 1.0892 -0.6557
O 4.2485 0.7361 -1.5731
C 2.4983 -0.0979 -0.2316
C 1.3290 0.2884 0.6106
C 0.0708 -0.0896 0.3471
C -1.0507 0.2880 1.1838
C -2.3445 -0.0361 0.9778
C -2.8510 -0.8267 -0.1260
C -4.1561 -1.0814 -0.2632
Br -4.8440 -2.0955 -1.6856
H 4.7435 1.5383 -1.7817
H 3.1756 -0.7598 0.3162
H 2.1900 -0.6445 -1.1221
H 1.5325 0.9135 1.4720
H -0.1174 -0.6999 -0.5287
H -0.8112 0.8921 2.0508
H -3.0804 0.3214 1.6878
H -2.1613 -1.2191 -0.8608
H -4.9124 -0.7273 0.4208

Rotational constants (GHz): 1.922, 0.169, 0.159